**Calculated effects of one substituent (gas phase, 298.15 K, from a machine-learned potential, ±1.9 kJ/mol)**

**Bond dissociation enthalpy**

substituent	molecule	product	bond dissociation enthalpy (kJ/mol)
dihydroxyboryl	CC=C=CB(O)O	CC=C=[C]B(O)O + [H]	357
4-(trifluoromethyl)phenyl	CC=C=Cc1ccc(C(F)(F)F)cc1	CC=C=[C]c1ccc(C(F)(F)F)cc1 + [H]	362
4-pyridyl	CC=C=Cc1ccncc1	CC=C=[C]c1ccncc1 + [H]	363
methyl	CC=C=CC	C[C]=C=CC + [H]	364
allyl	C=CCC=C=CC	C=CC[C]=C=CC + [H]	369
aminomethyl	CC=C=CCN	CC=C=[C]CN + [H]	371
H	C=C=CC	[CH]=C=CC + [H]	376
propargyl	C#CCC=C=CC	C#CC[C]=C=CC + [H]	376
acetamido	CC=C=CNC(C)=O	CC=C=[C]NC(C)=O + [H]	386
trifluoromethyl	CC=C=CC(F)(F)F	CC=C=[C]C(F)(F)F + [H]	396
methylsulfonyl	CC=C=CS(C)(=O)=O	CC=C=[C]S(C)(=O)=O + [H]	398
methoxy	CC=C=COC	CC=C=[C]OC + [H]	407

**Deprotonation enthalpy**

substituent	molecule	product	deprotonation enthalpy (kJ/mol)
carboxy	CNC(=O)OCC(=O)O	C[N-]C(=O)OCC(=O)O	1427
nitro	CNC(=O)OC[N+](=O)[O-]	C[N-]C(=O)OC[N+](=O)[O-]	1456
hydroxymethyl	CNC(=O)OCCO	C[N-]C(=O)OCCO	1476
chloro	CNC(=O)OCCl	C[N-]C(=O)OCCl	1476
hydroxy	CNC(=O)OCO	C[N-]C(=O)OCO	1483
methoxycarbonyl	CNC(=O)OCC(=O)OC	C[N-]C(=O)OCC(=O)OC	1493
ethynyl	C#CCOC(=O)NC	C#CCOC(=O)[N-]C	1497
aminomethyl	CNC(=O)OCCN	C[N-]C(=O)OCCN	1497
tert-butyl	CNC(=O)OCC(C)(C)C	C[N-]C(=O)OCC(C)(C)C	1505
ethyl	CCCOC(=O)NC	CCCOC(=O)[N-]C	1511
cyclopropyl	CNC(=O)OCC1CC1	C[N-]C(=O)OCC1CC1	1512
H	CNC(=O)OC	C[N-]C(=O)OC	1514